**Electron affinities of radicals, calculated (gas phase, 298.15 K, machine-learned potential, ±0.6 kcal/mol)**

radical	anion	electron affinity (kcal/mol)
[NH]Cc1cccc(C(=O)Cc2ccccc2)c1	[NH-]Cc1cccc(C(=O)Cc2ccccc2)c1	33.9
[NH]C=CC1CC1c1ccncc1	[NH-]C=CC1CC1c1ccncc1	36.3
CCC[N]c1cccc(C(C)(C)C)c1	CCC[N-]c1cccc(C(C)(C)C)c1	38.7
COc1ccc(C([NH])(O)CC2CCC2)cc1	COc1ccc(C([NH-])(O)CC2CCC2)cc1	39.9
CC(C)C1C[C](C(N)=O)CCC1=O	CC(C)C1C[C-](C(N)=O)CCC1=O	40.4
CC(C)[C]1CC(C(N)=O)CCC1=O	CC(C)[C-]1CC(C(N)=O)CCC1=O	43.1
CC(C)C1CC(C(N)=O)C[CH]C1=O	CC(C)C1CC(C(N)=O)C[CH-]C1=O	43.4
C[C](Br)C=O	C[C-](Br)C=O	45.9
COC(=O)[CH]N=CCC(C)=O	COC(=O)[CH-]N=CCC(C)=O	48.1
[CH2]C(=O)CC=NCC(=O)OC	[CH2-]C(=O)CC=NCC(=O)OC	49.4
COC(=O)c1ccc2c(C[O])c[nH]c2c1	COC(=O)c1ccc2c(C[O-])c[nH]c2c1	51.2
COC(=O)c1cccc(NC(=O)[CH]S)c1	COC(=O)c1cccc(NC(=O)[CH-]S)c1	52.6
NCc1cccc(C(=O)[CH]c2ccccc2)c1	NCc1cccc(C(=O)[CH-]c2ccccc2)c1	54.5
COC(=O)CN=C[CH]C(C)=O	COC(=O)CN=C[CH-]C(C)=O	56.3
COc1ccc(C(N)([O])CC2CCC2)cc1	COc1ccc(C(N)([O-])CC2CCC2)cc1	57.4
COC(=O)c1cccc(NC(=O)C[S])c1	COC(=O)c1cccc(NC(=O)C[S-])c1	68.5
COC(=O)c1ccc2c(c1)[N]C=C2CO	COC(=O)c1ccc2c(CO)c[n-]c2c1	69.2
CC(C)NC(=S)[N]Br	CC(C)NC(=S)[N-]Br	70.8
COC(=O)c1cccc([N]C(=O)CS)c1	COC(=O)c1cccc([N-]C(=O)CS)c1	74.1
CC(C)C1CC(C([NH])=O)CCC1=O	CC(C)C1CC(C([NH-])=O)CCC1=O	75.6
CC(C)[N]C(=S)NBr	CC(C)[N-]C(=S)NBr	76.2
CC(N)(C#N)C([O])=O	CC(N)(C#N)C(=O)[O-]	98.1